**Binding of pairs of molecules (calculated, gas phase, best geometry found, against the relaxed molecules far apart, ±0.004 eV)**

pair                                                    energy gained on contact (eV)  closest contact
SC1=NOCC1 with methyl formate, COC=O                    0.291                          H···O 2.03 Å
[SiH3]C1=CCC1 with trimethylamine, CN(C)C               0.148                          H···H 2.53 Å
hydrogen chloride, Cl with chlorine, ClCl               0.067                          Cl···Cl 3.29 Å
CNC(=O)CF with thiophene, c1ccsc1                       0.205                          H···C 2.52 Å
CC(=O)/C=C/[SiH3] with hydrogen fluoride, F             0.448                          O···H 1.67 Å
cyclopentane, C1CCCC1 with naphthalene, c1ccc2ccccc2c1  0.212                          H···C 2.85 Å